# Heats of reaction (computed, isolated molecules, 298.15 K, ±2 kJ/mol)

| reaction | type | heat of reaction (kJ/mol) | ΔG (kJ/mol) |
| --- | --- | --- | --- |
| CC(=S)CC#N + ClCl → CC(=S)C(Cl)C#N + Cl | chlorination of a saturated carbon | -93 | -91 |
| CC(=S)CC#N + O → CC(=S)CC(N)=O | addition of water to the C≡N bond | -83 | -36 |
| CC(=S)CC#N + ClCl → N#CCC(=S)CCl + Cl | chlorination of a saturated carbon | -105 | -102 |
| CC(=S)CC#N + C → CC#N + CC(C)=S | exchange of groups with methane | -6 | -10 |